**Effects of one substituent (computed, isolated molecules, 298.15 K, ±0.02 eV)**

Bond dissociation enthalpy:

| substituent | molecule | product | bond dissociation enthalpy (eV) |
| --- | --- | --- | --- |
| amino | CS(=O)(=O)c1ccccc1N | CS(=O)(=O)c1cc[c]cc1N + [H] | 4.884 |
| isopropyl | CC(C)c1ccccc1S(C)(=O)=O | CC(C)c1c[c]ccc1S(C)(=O)=O + [H] | 4.886 |
| methoxy | COc1ccccc1S(C)(=O)=O | COc1c[c]ccc1S(C)(=O)=O + [H] | 4.887 |
| cyclopropyl | CS(=O)(=O)c1ccccc1C1CC1 | CS(=O)(=O)c1cc[c]cc1C1CC1 + [H] | 4.889 |
| aminomethyl | CS(=O)(=O)c1ccccc1CN | CS(=O)(=O)c1cc[c]cc1CN + [H] | 4.890 |
| hydroxy | CS(=O)(=O)c1ccccc1O | CS(=O)(=O)c1cc[c]cc1O + [H] | 4.890 |
| ethyl | CCc1ccccc1S(C)(=O)=O | CCc1c[c]ccc1S(C)(=O)=O + [H] | 4.890 |
| methyl | Cc1ccccc1S(C)(=O)=O | Cc1c[c]ccc1S(C)(=O)=O + [H] | 4.892 |
| vinyl | C=Cc1ccccc1S(C)(=O)=O | C=Cc1c[c]ccc1S(C)(=O)=O + [H] | 4.896 |
| mercapto | CS(=O)(=O)c1ccccc1S | CS(=O)(=O)c1cc[c]cc1S + [H] | 4.901 |
| acetyl | CC(=O)c1ccccc1S(C)(=O)=O | CC(=O)c1c[c]ccc1S(C)(=O)=O + [H] | 4.903 |
| carbamoyl | CS(=O)(=O)c1ccccc1C(N)=O | CS(=O)(=O)c1cc[c]cc1C(N)=O + [H] | 4.905 |
| formyl | CS(=O)(=O)c1ccccc1C=O | CS(=O)(=O)c1cc[c]cc1C=O + [H] | 4.907 |
| bromo | CS(=O)(=O)c1ccccc1Br | CS(=O)(=O)c1cc[c]cc1Br + [H] | 4.908 |
| methoxycarbonyl | COC(=O)c1ccccc1S(C)(=O)=O | COC(=O)c1c[c]ccc1S(C)(=O)=O + [H] | 4.910 |
| acetoxy | CC(=O)Oc1ccccc1S(C)(=O)=O | CC(=O)Oc1c[c]ccc1S(C)(=O)=O + [H] | 4.911 |
| carboxy | CS(=O)(=O)c1ccccc1C(=O)O | CS(=O)(=O)c1cc[c]cc1C(=O)O + [H] | 4.915 |
| methylsulfonyl | CS(=O)(=O)c1ccccc1S(C)(=O)=O | CS(=O)(=O)c1c[c]ccc1S(C)(=O)=O + [H] | 4.920 |
| trifluoromethyl | CS(=O)(=O)c1ccccc1C(F)(F)F | CS(=O)(=O)c1cc[c]cc1C(F)(F)F + [H] | 4.927 |
| cyano | CS(=O)(=O)c1ccccc1C#N | CS(=O)(=O)c1cc[c]cc1C#N + [H] | 4.933 |

| substituent | molecule | product | bond dissociation enthalpy (eV) |
| --- | --- | --- | --- |
| hydroxy | CC(=S)CO | C[C]=S + [CH2]O | 3.456 |
| fluoro | CC(=S)CF | C[C]=S + [CH2]F | 3.662 |
| hydroxymethyl | CC(=S)CCO | C[C]=S + [CH2]CO | 3.671 |
| H | CC(C)=S | [CH3] + C[C]=S | 3.680 |
| trimethylsilyl | CC(=S)C[Si](C)(C)C | C[C]=S + [CH2][Si](C)(C)C | 3.704 |
| 2-oxopropyl | CC(=O)CCC(C)=S | [CH2]CC(C)=O + C[C]=S | 3.736 |

Hydrolysis of the C(=O)-O bond with O:

| substituent | molecule | product | reaction enthalpy (eV) |
| --- | --- | --- | --- |
| propargyl | C#CCCC(=O)OC(C=C)C=O | C#CCCC(=O)O + C=CC(O)C=O | 0.014 |
| H | C=CC(C=O)OC(C)=O | C=CC(O)C=O + CC(=O)O | 0.016 |
| propynyl | C=CC(C=O)OC(=O)CC#CC | C=CC(O)C=O + CC#CCC(=O)O | 0.022 |
| hydroxymethyl | C=CC(C=O)OC(=O)CCO | C=CC(O)C=O + O=C(O)CCO | 0.023 |
| 4-aminophenyl | C=CC(C=O)OC(=O)Cc1ccc(N)cc1 | C=CC(O)C=O + Nc1ccc(CC(=O)O)cc1 | 0.033 |
| 2-hydroxyethyl | C=CC(C=O)OC(=O)CCCO | C=CC(O)C=O + O=C(O)CCCO | 0.048 |